**Reaction thermochemistry (calculated, isolated molecules, 298.15 K, ±3 kJ/mol)**

{"reaction": "CC(=O)OCOC(=O)NCC(F)(F)F + O → CC(=O)O + O=C(NCC(F)(F)F)OCO", "type": "hydrolysis of the C(=O)-O bond", "delta_h_kj_per_mol": -7}